A distorted molecule, calculated positions (Å) and forces (eV/Å, ±0.009). Atoms in the order of the SMILES, hydrogens last

CC(C)(C)/C=C\[C@H](C#N)C=O:

Energy above the relaxed shape: 0.166 eV

atom,x (Å),y (Å),z (Å),Fx (eV/Å),Fy (eV/Å),Fz (eV/Å)
C1,1.760,0.745,1.118,0.016,-0.024,0.002
C2,0.388,1.019,0.491,0.025,0.019,-0.013
C3,-0.145,2.354,1.024,-0.012,-0.014,0.010
C4,0.549,1.130,-1.022,0.018,-0.007,-0.017
C5,-0.548,-0.058,0.979,-0.110,-0.121,0.051
C6,-1.134,-1.112,0.399,-1.424,-1.438,1.500
C7,-0.987,-1.605,-1.026,-0.057,-0.073,0.053
C8,-2.201,-2.303,-1.453,-0.033,-0.011,-0.015
N9,-3.143,-2.893,-1.772,0.029,0.016,0.008
C10,0.193,-2.581,-1.056,0.043,0.018,-0.001
O11,1.265,-2.285,-1.514,-0.034,-0.010,0.006
H12,2.450,1.553,0.868,-0.005,-0.004,0.003
H13,1.690,0.682,2.205,-0.003,0.002,-0.012
H14,2.177,-0.190,0.744,-0.010,0.019,0.005
H15,-0.246,2.329,2.110,0.002,0.002,-0.001
H16,0.540,3.161,0.765,0.009,0.004,-0.005
H17,-1.121,2.582,0.596,-0.009,0.006,-0.002
H18,1.192,1.983,-1.243,-0.006,-0.003,0.000
H19,1.019,0.246,-1.451,-0.007,0.012,0.005
H20,-0.409,1.308,-1.514,-0.004,0.000,-0.001
H21,-0.772,0.044,2.037,0.006,0.010,0.011
H22,-1.814,-1.807,1.088,1.569,1.589,-1.601
H23,-0.773,-0.804,-1.724,0.000,0.015,0.010
H24,0.008,-3.561,-0.589,-0.005,-0.004,0.003